Computed geometry (isolated molecules, Å, at the energy minimum):

36
C12H17ClN2O3S
O 2.1122 1.2936 2.3937
H -0.6118 -1.8416 2.2403
H 4.6782 3.1551 1.4088
C -3.7203 -1.2069 -2.3150
N -1.9613 0.0129 1.0300
H 0.2911 2.2032 2.5979
H 4.3919 2.4455 3.0036
C 2.7031 2.3659 1.6800
C -0.4018 -0.2355 0.7951
C -0.4161 -1.9874 -2.8963
C 4.1887 2.3403 1.9400
C -0.3447 -1.4024 -1.5922
H -3.1616 -1.5969 -1.4673
C -0.3366 -0.8872 -0.5029
O -2.6730 -0.9728 1.0861
C 0.0807 -1.0426 1.9960
H 1.0506 -1.4655 1.7427
Cl 0.0071 -3.6978 -2.9436
H 2.4938 2.2564 0.6128
N 0.3077 0.9813 0.8861
O -2.3345 1.1673 1.1355
H -4.4775 -0.5152 -1.9534
H 0.9003 -0.1990 3.8537
H 4.6142 1.3990 1.5983
H -1.9116 -2.3553 -4.4562
C 0.2091 0.0501 3.0549
H -0.7654 0.2744 3.4881
H 0.4428 -1.6913 -4.9083
H -0.1203 1.7457 0.3882
C 0.7137 1.2510 2.2617
C -1.5084 -1.5487 -3.8580
H 2.2638 3.3126 2.0184
H 0.2118 -0.1501 -3.9383
H -4.2036 -2.0155 -2.8580
C -0.0759 -1.1757 -4.1153
S -2.6364 -0.2668 -3.4071
SMILES: CCO[C@@H]1CC[C@@](C#C[C@]2(Cl)C[C@@H]2SC)([N+](=O)[O-])N1

36
C12H17ClN2O3S
N 2.8773 -0.3769 -0.6638
H 3.3093 1.9389 0.7406
C -1.7129 -1.4632 -3.5585
H 2.7103 0.7403 2.7095
H 2.0369 3.0333 1.3060
H -1.0696 0.7986 5.4255
C -4.1498 -0.3658 -3.1358
O 0.8443 1.5754 2.8265
C -0.3194 -1.3516 -1.4578
H 1.7958 -1.0507 1.6089
H -4.0573 -0.6258 -2.0839
C 0.3991 0.7206 3.8663
Cl -2.4342 -2.9850 -1.2771
H -1.3025 -3.6165 -3.8101
C 0.4908 -0.7076 -0.8389
H 1.7692 1.9011 -1.1847
H 0.2064 -2.5699 -3.8199
H -3.7120 0.6117 -3.3244
H 1.2408 0.4907 4.5311
O 3.0809 -0.1284 -1.8370
H -5.2010 -0.3444 -3.4120
C 1.4652 0.0593 -0.0749
C -1.2714 -2.0862 -2.2385
H 0.0356 -0.2180 3.4399
C 1.4032 1.5781 -0.2155
C -0.8324 -2.6800 -3.5487
N 1.4173 -0.1631 1.3190
C -0.7022 1.4278 4.6164
C 1.8756 1.0108 2.0555
H 0.3651 1.8805 -0.0970
S -3.3630 -1.6244 -4.1581
H -0.3394 2.3626 5.0388
H -1.5304 1.6494 3.9463
H -1.2296 -0.5167 -3.7656
C 2.2482 2.0210 0.9764
O 3.6558 -0.9256 0.0954
SMILES: CCO[C@@H]1CC[C@@](C#C[C@]2(Cl)C[C@H]2SC)([N+](=O)[O-])N1

41
C16H21NO2S
H -0.9695 -1.2476 -1.4954
N -0.6721 0.3580 -0.2249
C 0.2181 -2.2472 0.7496
C -1.5653 1.6186 -5.3793
H -0.8437 2.1449 4.6978
C 1.5831 0.1031 2.2407
C -0.6712 0.4103 3.4333
C -1.3393 -0.2475 0.9162
C 0.4884 0.9068 -4.3343
H 0.9478 -2.8386 1.3064
C -0.2221 0.5196 -3.1992
C 2.8749 -0.5983 2.5682
H 0.0762 0.9603 0.1045
H 2.8291 -1.6395 2.2454
C 0.3162 -0.5598 2.7633
O 0.5334 -0.0263 -2.1964
C 0.8787 -1.5551 -0.4425
H -1.2809 -0.1926 4.1088
C -1.6019 0.6912 -3.1425
H -2.2542 -0.7219 0.5511
H -2.1481 0.4489 -2.2452
C -0.1302 -0.6456 -1.1204
H 0.6317 -1.2967 3.5073
H -1.2393 -1.8841 2.2700
H 0.5147 2.2135 3.5743
H 0.3758 1.7510 -6.2934
H 1.2366 -2.3003 -1.1533
C -0.5199 -1.2932 1.6954
H -0.5145 -2.9599 0.3618
C -0.1826 1.4547 -5.4165
H 3.0164 -0.6066 3.6502
H 3.7070 -0.0916 2.0898
S -1.7835 1.0322 2.1213
C -0.0608 1.5569 4.2216
H -3.3339 1.3720 -4.1937
H -2.0881 2.0452 -6.2229
O 1.5733 1.1393 1.6104
H 1.5597 0.7668 -4.3478
C -2.2623 1.2362 -4.2418
H 0.5880 1.1690 5.0094
H 1.7342 -0.9458 -0.1471
SMILES: CC(=O)[C@@H]1[C@@H]2CC[C@H](Oc3ccccc3)N[C@@H]2S[C@@H]1C

24
C9H9NO5
H 1.9081 -0.8655 4.0520
C -1.6543 0.8763 -1.2635
H 0.4662 -0.9138 2.9984
H -1.5315 0.8705 -3.3975
C 2.4029 -1.1695 -0.3373
C -0.8972 1.0336 -2.5284
C 2.3218 -1.0970 1.9904
N 2.0049 -0.9059 -1.5144
H -3.4448 -1.1465 0.4095
H 1.4620 0.5307 3.0360
C -2.6659 0.9230 0.7257
C 1.4878 -0.5550 3.1030
H -0.5127 2.0523 -2.5826
O 0.8542 -0.0962 -1.4496
O 1.7689 -0.7302 0.7799
O -2.2858 -0.3176 -1.0893
H -3.0349 1.2339 1.6865
H 3.2868 -1.7737 -0.2094
O 0.6715 -0.3717 -3.7019
O 3.3194 -1.7480 2.0826
C 0.2867 0.0971 -2.6766
C -2.8918 -0.2704 0.1274
H -1.4681 2.6694 -0.0550
C -1.8542 1.6741 -0.1859
SMILES: CC(=O)O/C=N\OC(=O)Cc1ccco1